# Geometry and vibrations, calculated (isolated molecules, Å, at the energy minimum)

## CNc1ccc([Si](C)(C)C/C=N\O)o1, C9H16N2O2Si

Vibrational wavenumbers, cm⁻¹: 18, 30, 55, 70, 83, 94, 128, 153, 158, 171, 177, 188, 204, 218, 274, 281, 333, 343, 396, 409, 481, 529, 566, 623, 643, 658, 691, 702, 708, 727, 749, 750, 782, 822, 856, 861, 866, 905, 914, 939, 982, 1015, 1024, 1100, 1150, 1159, 1170, 1177, 1195, 1228, 1284, 1289, 1294, 1333, 1364, 1380, 1448, 1457, 1461, 1462, 1466, 1471, 1495, 1507, 1530, 1571, 1656, 1702, 3009, 3028, 3033, 3048, 3095, 3112, 3114, 3117, 3118, 3124, 3146, 3177, 3248, 3273, 3598, 3848
Zero-point energy: 640.1 kJ/mol
Entropy at 298.15 K (vibrations below 60 cm^-1 counted as 60): 556.4 J/(mol K)
Rotational constants (GHz): 1.033, 0.319, 0.292

30
CNc1ccc([Si](C)(C)C/C=N\O)o1
N 1.877 -3.015 -0.970
C -1.476 -0.236 2.638
H 0.252 2.431 2.335
C 1.000 2.518 0.344
C 0.876 -2.078 -1.069
C 2.324 -3.606 -2.215
H -3.163 1.056 0.033
C -2.359 1.696 0.398
C 0.003 -1.754 -2.063
C -0.842 -0.742 -1.503
H -0.384 5.133 0.570
H 2.617 -2.724 -0.351
Si -0.969 0.677 1.095
N 0.662 3.702 0.002
C 0.522 1.755 1.524
O -0.242 4.256 0.934
H -1.654 -0.237 -1.998
C -0.435 -0.507 -0.226
H -0.676 -0.894 2.981
H 1.312 1.085 1.872
H 2.655 -2.862 -2.946
H -0.032 -2.172 -3.053
H -2.769 2.355 1.164
H 3.141 -4.290 -2.005
H 1.509 -4.179 -2.654
H -1.709 0.462 3.444
H 1.680 2.051 -0.357
H -2.358 -0.850 2.454
H -2.009 2.321 -0.423
O 0.646 -1.350 0.043

## CN(C)COC(=O)/C=C/[Si](C)(C)C, C9H19NO2Si

Vibrational wavenumbers, cm⁻¹: 18, 32, 61, 69, 81, 109, 136, 150, 167, 173, 179, 183, 192, 216, 230, 242, 266, 290, 294, 310, 393, 421, 473, 596, 627, 671, 678, 697, 703, 708, 740, 775, 793, 854, 862, 866, 873, 878, 902, 951, 1029, 1066, 1078, 1101, 1126, 1180, 1195, 1245, 1267, 1288, 1289, 1296, 1332, 1357, 1382, 1415, 1448, 1458, 1460, 1461, 1469, 1470, 1471, 1478, 1486, 1500, 1508, 1513, 1530, 1655, 1774, 2978, 2988, 3029, 3029, 3030, 3082, 3086, 3100, 3111, 3111, 3113, 3114, 3115, 3116, 3117, 3125, 3143, 3170, 3178
Zero-point energy: 711.3 kJ/mol
Entropy at 298.15 K (vibrations below 60 cm^-1 counted as 60): 566.9 J/(mol K)
Rotational constants (GHz): 1.500, 0.245, 0.241

32
CN(C)COC(=O)/C=C/[Si](C)(C)C
H 1.641 3.109 2.929
O -0.778 0.468 -2.022
H -3.207 -2.616 -2.815
H -2.064 -2.014 -1.604
H 3.176 -0.318 0.898
H 4.037 0.583 2.142
O -2.200 0.661 -0.276
C -1.160 -1.541 -4.102
C -1.904 0.432 -2.961
H -1.549 -2.444 -4.569
C 1.520 -0.824 3.684
H 2.427 2.253 4.258
C 0.160 0.562 0.104
H 2.360 -0.829 4.379
H -0.892 0.729 1.861
H 0.601 -0.819 4.272
C 0.108 0.653 1.439
N -2.237 -0.872 -3.394
H -2.754 0.899 -2.475
H -1.552 1.020 -3.803
C 1.583 2.227 3.568
H -3.608 -1.184 -1.850
H 0.667 2.299 4.156
H -0.774 -0.887 -4.882
C -2.806 -1.715 -2.356
H 1.548 -1.754 3.116
C 3.149 0.585 1.508
H 3.220 1.445 0.841
Si 1.607 0.659 2.554
H 1.090 0.482 -0.443
C -1.079 0.571 -0.716
H -0.331 -1.821 -3.441